# Torsional profiles (computed, isolated molecules, the rest relaxed at each angle, atoms numbered as in the SMILES, hydrogens last, machine-learned potential, ±0.4 kJ/mol)

## C=C(C)N1C=CNC=C1

C1-C2-N4-C5 angle (degrees)  torsional energy (kJ/mol)
-150                         1
-120                         10
-90                          23
-60                          16
-30                          4
0                            0
30                           4
60                           16
90                           23
120                          10
150                          1
180                          0

## CC(=O)O[C@@H](C)Br

C2-O4-C5-C6 angle (degrees)  torsional energy (kJ/mol)
-150                         30
-120                         48
-90                          27
-60                          13
-30                          21
0                            32
30                           29
60                           14
90                           6
120                          5
150                          0
180                          5

## CC(=O)C=C=CC(F)F

C1-C2-C4-C5 angle (degrees)  torsional energy (kJ/mol)
-150                         12
-120                         19
-90                          25
-60                          15
-30                          4
0                            0
30                           4
60                           15
90                           25
120                          19
150                          12
180                          9

## PCc1ccncc1

P1-C2-C3-C4 angle (degrees)  torsional energy (kJ/mol)
-150                         8
-120                         3
-90                          0
-60                          3
-30                          8
0                            9
30                           8
60                           3
90                           0
120                          3
150                          8
180                          9

## Cc1ccc([C@@H](C)C=O)cc1

C4-C5-C6-C7 angle (degrees)  torsional energy (kJ/mol)
-150                         17
-120                         9
-90                          2
-60                          0
-30                          3
0                            7
30                           17
60                           9
90                           2
120                          0
150                          2
180                          7

## CSc1cc(P(C)C)no1

C1-S2-C3-C4 angle (degrees)  torsional energy (kJ/mol)
-150                         0
-120                         2
-90                          5
-60                          7
-30                          4
0                            0
30                           4
60                           7
90                           5
120                          2
150                          0
180                          0